## Conformers (computed, gas phase, atoms numbered as in the SMILES, hydrogens last, ±0.004 eV)

### COC(=O)[C@@H]1CCN[C@@H]2CCCC[C@]3(NC(=O)c4cnno4)C[C@]213

| conformer | shape | ΔE (eV) |
| --- | --- | --- |
| 1 | C1-O2-C3-O4 1°; O2-C3-C5-C6 -127°; C13-C14-N15-C16 -88°; C14-N15-C16-O17 -5°; N15-C16-C18-C19 178°; C3 on C5 axial; C10 on C9 axial; C23 on C24 axial; C14 on C24 equatorial | 0.000 |
| 2 | C1-O2-C3-O4 2°; O2-C3-C5-C6 -128°; C13-C14-N15-C16 -82°; C14-N15-C16-O17 -2°; N15-C16-C18-C19 -180°; hydrogen bond N8-H···O4 2.28 Å | 0.090 |
| 3 | C1-O2-C3-O4 2°; O2-C3-C5-C6 -152°; C13-C14-N15-C16 -89°; C14-N15-C16-O17 -8°; N15-C16-C18-C19 180° | 0.142 |
| 4 | C1-O2-C3-O4 -1°; O2-C3-C5-C6 30°; C13-C14-N15-C16 -90°; C14-N15-C16-O17 -8°; N15-C16-C18-C19 179° | 0.172 |
| 5 | C1-O2-C3-O4 2°; O2-C3-C5-C6 -154°; C13-C14-N15-C16 -85°; C14-N15-C16-O17 -5°; N15-C16-C18-C19 180° | 0.207 |

### COC(=O)[C@@H]1CCN[C@@H]2CNCC[C@@H]21

| conformer | shape | ΔE (eV) |
| --- | --- | --- |
| 1 | C1-O2-C3-O4 1°; O2-C3-C5-C6 -176°; C3 on C5 equatorial; C10 on C9 equatorial; C13 on C14 axial; N8 on C9 axial; C5 on C14 equatorial | 0.000 |
| 2 | C1-O2-C3-O4 0°; O2-C3-C5-C6 13°; C3 on C5 equatorial; C10 on C9 equatorial; C13 on C14 axial; N8 on C9 axial; C5 on C14 equatorial | 0.038 |
| 3 | C1-O2-C3-O4 0°; O2-C3-C5-C6 -168°; C3 on C5 equatorial; C10 on C9 equatorial; C13 on C14 axial; N8 on C9 axial; C5 on C14 equatorial | 0.075 |
| 4 | C1-O2-C3-O4 -1°; O2-C3-C5-C6 9°; C3 on C5 equatorial; C10 on C9 equatorial; C13 on C14 axial; N8 on C9 axial; C5 on C14 equatorial | 0.128 |
| 5 | C1-O2-C3-O4 0°; O2-C3-C5-C6 2°; C3 on C5 equatorial; C10 on C9 equatorial; C13 on C14 axial; N8 on C9 axial; C5 on C14 equatorial | 0.129 |

### COC(=O)[C@@H]1CCN[C@@H]2CNCC[C@H]21

| conformer | shape | ΔE (eV) |
| --- | --- | --- |
| 1 | C1-O2-C3-O4 0°; O2-C3-C5-C6 -111°; C3 on C5 equatorial; C10 on C9 equatorial; C13 on C14 equatorial; N8 on C9 equatorial; C5 on C14 equatorial | 0.000 |
| 2 | C1-O2-C3-O4 0°; O2-C3-C5-C6 68°; C3 on C5 equatorial; C10 on C9 equatorial; C13 on C14 equatorial; N8 on C9 equatorial; C5 on C14 equatorial | 0.024 |
| 3 | C1-O2-C3-O4 0°; O2-C3-C5-C6 -110° | 0.236 |
| 4 | C1-O2-C3-O4 1°; O2-C3-C5-C6 -156° | 0.238 |
| 5 | C1-O2-C3-O4 0°; O2-C3-C5-C6 49° | 0.254 |